# Bond strengths of CCC(C)S(C)(=O)=O, calculated (isolated molecules, 298.15 K, ±1.9 kJ/mol)

{"bond": "C-C", "radicals_formed": "methyl radical, [CH3] + [CH2]C(C)S(C)(=O)=O", "bond_dissociation_enthalpy_kj_per_mol": 370}
{"bond": "C-C", "radicals_formed": "ethyl radical, [CH2]C + C[CH]S(C)(=O)=O", "bond_dissociation_enthalpy_kj_per_mol": 372}
{"bond": "C-C", "radicals_formed": "CC[CH]S(C)(=O)=O + methyl radical, [CH3]", "bond_dissociation_enthalpy_kj_per_mol": 377}
{"bond": "C-S", "radicals_formed": "C[CH]CC + C[S](=O)=O", "bond_dissociation_enthalpy_kj_per_mol": 297}
{"bond": "C-S", "radicals_formed": "CCC(C)[S](=O)=O + methyl radical, [CH3]", "bond_dissociation_enthalpy_kj_per_mol": 294}
{"bond": "C-H", "radicals_formed": "[CH2]CC(C)S(C)(=O)=O + hydrogen atom, [H]", "bond_dissociation_enthalpy_kj_per_mol": 425}
{"bond": "C-H", "radicals_formed": "C[CH]C(C)S(C)(=O)=O + hydrogen atom, [H]", "bond_dissociation_enthalpy_kj_per_mol": 406}
{"bond": "C-H", "radicals_formed": "CC[C](C)S(C)(=O)=O + hydrogen atom, [H]", "bond_dissociation_enthalpy_kj_per_mol": 404}
{"bond": "C-H", "radicals_formed": "[CH2]C(CC)S(C)(=O)=O + hydrogen atom, [H]", "bond_dissociation_enthalpy_kj_per_mol": 421}
{"bond": "C-H", "radicals_formed": "[CH2]S(=O)(=O)C(C)CC + hydrogen atom, [H]", "bond_dissociation_enthalpy_kj_per_mol": 436}